## Reaction energies, computed (isolated molecules, 298.15 K, machine-learned potential, ±0.8 kcal/mol)

| reaction | heat of reaction (kcal/mol) | ΔG (kcal/mol) |
| --- | --- | --- |
| O=C(O)C=CCF + OCOC(F)(F)F → O=C(C=CCF)OCOC(F)(F)F + O (water) | 0.9 | 3.0 |
| CC=CC(=O)OCOC(F)(F)F + CF (fluoromethane) → O=C(C=CCF)OCOC(F)(F)F + C (methane) | -3.6 | -1.8 |
| O=C(CC(Cl)CF)OCOC(F)(F)F → O=C(C=CCF)OCOC(F)(F)F + Cl (hydrogen chloride) | 13.7 | 2.6 |
| O=C(CC(Br)CF)OCOC(F)(F)F → O=C(C=CCF)OCOC(F)(F)F + Br (hydrogen bromide) | 15.7 | 4.8 |